Conformers of C=Cc1ccc2nc(CO)[nH]c2c1, computed (gas phase, atoms numbered as in the SMILES, hydrogens last, ±0.1 kcal/mol):

conformer: shape, energy above the lowest (kcal/mol)
1: C1-C2-C3-C4 4°; N7-C8-C9-O10 -148°; C8-C9-O10-H21 74°, 0.00
2: C1-C2-C3-C4 2°; N7-C8-C9-O10 -177°; C8-C9-O10-H21 180°, 0.14
3: C1-C2-C3-C4 170°; N7-C8-C9-O10 147°; C8-C9-O10-H21 -72°, 0.20
4: C1-C2-C3-C4 171°; N7-C8-C9-O10 177°; C8-C9-O10-H21 179°, 0.35